Calculated conformers (gas phase, atoms numbered as in the SMILES, hydrogens last, from a machine-learned potential, ±0.4 kJ/mol)

**CN(C)[C@@H]1CCC=C1[S@@](C)=O**

conformer: shape | ΔE (kJ/mol)
1: C1-N2-C4-C5 52°; C7-C8-S9-C10 -112° | 0.00
2: C1-N2-C4-C5 71°; C7-C8-S9-C10 133° | 9.69
3: C1-N2-C4-C5 49°; C7-C8-S9-C10 23° | 11.93

**CN(C)[C@@H]1CCC=C1[S@](C)=O**

1: C1-N2-C4-C5 57°; C7-C8-S9-C10 124° | 0.00
2: C1-N2-C4-C5 -71°; C7-C8-S9-C10 130° | 2.53
3: C1-N2-C4-C5 66°; C7-C8-S9-C10 122° | 4.46
4: C1-N2-C4-C5 -56°; C7-C8-S9-C10 110° | 14.16

**CO[C@@H]1NCC[C@@H](OCc2ccccc2)[C@H]1NN**

1: C1-O2-C3-N4 -68°; C6-C7-O8-C9 177°; C7-O8-C9-C10 60°; O8-C9-C10-C11 52°; C7-C16-N17-N18 -176°; O2 on C3 axial; O8 on C7 equatorial; N17 on C16 axial | 0.00
2: C1-O2-C3-N4 73°; C6-C7-O8-C9 -94°; C7-O8-C9-C10 -78°; O8-C9-C10-C11 113°; C7-C16-N17-N18 -64°; O2 on C3 equatorial; O8 on C7 axial; N17 on C16 equatorial | 0.44
3: C1-O2-C3-N4 -156°; C6-C7-O8-C9 -178°; C7-O8-C9-C10 175°; O8-C9-C10-C11 43°; C7-C16-N17-N18 -175°; O2 on C3 axial; O8 on C7 equatorial; N17 on C16 axial | 7.73
4: C1-O2-C3-N4 -161°; C6-C7-O8-C9 177°; C7-O8-C9-C10 57°; O8-C9-C10-C11 -130°; C7-C16-N17-N18 128°; O2 on C3 axial; O8 on C7 equatorial; N17 on C16 axial; hydrogen bond N18-H···N4 2.28 Å | 12.90
5: C1-O2-C3-N4 -160°; C6-C7-O8-C9 -180°; C7-O8-C9-C10 174°; O8-C9-C10-C11 -139°; C7-C16-N17-N18 -163°; O2 on C3 axial; O8 on C7 equatorial; N17 on C16 axial | 13.39

**CO[C@@H]1NCC[C@H](OCc2ccccc2)[C@H]1NN**

1: C1-O2-C3-N4 -70°; C6-C7-O8-C9 70°; C7-O8-C9-C10 62°; O8-C9-C10-C11 36°; C7-C16-N17-N18 -87°; O2 on C3 equatorial; O8 on C7 equatorial; N17 on C16 equatorial; hydrogen bond N18-H···O8 2.28 Å | 0.00
2: C1-O2-C3-N4 -69°; C6-C7-O8-C9 139°; C7-O8-C9-C10 -65°; O8-C9-C10-C11 131°; C7-C16-N17-N18 -160°; O2 on C3 equatorial; O8 on C7 equatorial; N17 on C16 equatorial; hydrogen bond N18-H···O2 2.14 Å | 4.59
3: C1-O2-C3-N4 -64°; C6-C7-O8-C9 93°; C7-O8-C9-C10 74°; O8-C9-C10-C11 62°; C7-C16-N17-N18 59° | 9.03
4: C1-O2-C3-N4 75°; C6-C7-O8-C9 94°; C7-O8-C9-C10 79°; O8-C9-C10-C11 63°; C7-C16-N17-N18 63°; O2 on C3 equatorial; O8 on C7 equatorial; N17 on C16 equatorial | 16.20
5: C1-O2-C3-N4 -68°; C6-C7-O8-C9 76°; C7-O8-C9-C10 68°; O8-C9-C10-C11 27°; C7-C16-N17-N18 -96°; O2 on C3 equatorial; O8 on C7 equatorial; N17 on C16 equatorial; hydrogen bond N17-H···O2 2.22 Å | 16.51

**CN(O)[C@@]1(OC(F)(F)F)[C@@H](/C=N\O)[C@@H]2CCN[C@@H]21**

1: C1-N2-O3-H22 127°; C1-N2-C4-O5 46°; N2-C4-O5-C6 113°; C4-O5-C6-F7 -39°; C4-C10-C11-N12 74°; hydrogen bond O3-H···O13 2.23 Å | 0.00
2: C1-N2-O3-H22 -135°; C1-N2-C4-O5 -180°; N2-C4-O5-C6 -56°; C4-O5-C6-F7 -157°; C4-C10-C11-N12 164° | 0.50
3: C1-N2-O3-H22 141°; C1-N2-C4-O5 176°; N2-C4-O5-C6 56°; C4-O5-C6-F7 39°; C4-C10-C11-N12 166° | 3.25
4: C1-N2-O3-H22 -71°; C1-N2-C4-O5 69°; N2-C4-O5-C6 -92°; C4-O5-C6-F7 6°; C4-C10-C11-N12 -171° | 3.43
5: C1-N2-O3-H22 135°; C1-N2-C4-O5 52°; N2-C4-O5-C6 66°; C4-O5-C6-F7 -84°; C4-C10-C11-N12 -112°; hydrogen bond N17-H···O5 2.17 Å | 4.12

**CN(O)[C@@]1(OC(F)(F)F)[C@@H]2NCC[C@@H]2[C@@H]1/C=N\O**

1: C1-N2-O3-H22 118°; C1-N2-C4-O5 47°; N2-C4-O5-C6 73°; C4-O5-C6-F7 34°; C14-C15-C16-N17 84° | 0.00
2: C1-N2-O3-H22 -53°; C1-N2-C4-O5 49°; N2-C4-O5-C6 72°; C4-O5-C6-F7 161°; C14-C15-C16-N17 85° | 2.99
3: C1-N2-O3-H22 120°; C1-N2-C4-O5 49°; N2-C4-O5-C6 66°; C4-O5-C6-F7 -86°; C14-C15-C16-N17 79° | 13.26
4: C1-N2-O3-H22 -121°; C1-N2-C4-O5 68°; N2-C4-O5-C6 55°; C4-O5-C6-F7 -92°; C14-C15-C16-N17 74° | 15.77